## Effects of one substituent, calculated (isolated molecules, 298.15 K, from a machine-learned potential, ±2 kJ/mol)

### Bond dissociation enthalpy

{"substituent": "phenyl", "molecule": "O=C(O)N1CCC(c2ccccc2)CC1=O", "product": "O=C(O)N1CC[C](c2ccccc2)CC1=O + [H]", "bond_dissociation_enthalpy_kj_per_mol": 361.0}
{"substituent": "carboxy", "molecule": "O=C(O)C1CCN(C(=O)O)C(=O)C1", "product": "O=C(O)[C]1CCN(C(=O)O)C(=O)C1 + [H]", "bond_dissociation_enthalpy_kj_per_mol": 378.1}
{"substituent": "methoxycarbonyl", "molecule": "COC(=O)C1CCN(C(=O)O)C(=O)C1", "product": "COC(=O)[C]1CCN(C(=O)O)C(=O)C1 + [H]", "bond_dissociation_enthalpy_kj_per_mol": 378.5}
{"substituent": "dimethylamino", "molecule": "CN(C)C1CCN(C(=O)O)C(=O)C1", "product": "CN(C)[C]1CCN(C(=O)O)C(=O)C1 + [H]", "bond_dissociation_enthalpy_kj_per_mol": 383.0}
{"substituent": "tert-butyl", "molecule": "CC(C)(C)C1CCN(C(=O)O)C(=O)C1", "product": "CC(C)(C)[C]1CCN(C(=O)O)C(=O)C1 + [H]", "bond_dissociation_enthalpy_kj_per_mol": 401.6}
{"substituent": "chloro", "molecule": "O=C(O)N1CCC(Cl)CC1=O", "product": "O=C(O)N1CC[C](Cl)CC1=O + [H]", "bond_dissociation_enthalpy_kj_per_mol": 403.7}
{"substituent": "aminomethyl", "molecule": "NCC1CCN(C(=O)O)C(=O)C1", "product": "NC[C]1CCN(C(=O)O)C(=O)C1 + [H]", "bond_dissociation_enthalpy_kj_per_mol": 405.9}
{"substituent": "fluoro", "molecule": "O=C(O)N1CCC(F)CC1=O", "product": "O=C(O)N1CC[C](F)CC1=O + [H]", "bond_dissociation_enthalpy_kj_per_mol": 417.6}

### Deprotonation enthalpy

{"substituent": "methylsulfonyl", "molecule": "CS(=O)(=O)c1c[nH]c2cc(C=O)ccc12", "product": "CS(=O)(=O)c1c[n-]c2cc(C=O)ccc12", "deprotonation_enthalpy_kj_per_mol": 1350.1}
{"substituent": "acetyl", "molecule": "CC(=O)c1c[nH]c2cc(C=O)ccc12", "product": "CC(=O)c1c[n-]c2cc(C=O)ccc12", "deprotonation_enthalpy_kj_per_mol": 1370.8}
{"substituent": "methoxycarbonyl", "molecule": "COC(=O)c1c[nH]c2cc(C=O)ccc12", "product": "COC(=O)c1c[n-]c2cc(C=O)ccc12", "deprotonation_enthalpy_kj_per_mol": 1375.7}
{"substituent": "acetoxy", "molecule": "CC(=O)Oc1c[nH]c2cc(C=O)ccc12", "product": "CC(=O)Oc1c[n-]c2cc(C=O)ccc12", "deprotonation_enthalpy_kj_per_mol": 1394.4}
{"substituent": "aminomethyl", "molecule": "NCc1c[nH]c2cc(C=O)ccc12", "product": "NCc1c[n-]c2cc(C=O)ccc12", "deprotonation_enthalpy_kj_per_mol": 1407.7}
{"substituent": "tert-butyl", "molecule": "CC(C)(C)c1c[nH]c2cc(C=O)ccc12", "product": "CC(C)(C)c1c[n-]c2cc(C=O)ccc12", "deprotonation_enthalpy_kj_per_mol": 1415.8}
{"substituent": "dimethylamino", "molecule": "CN(C)c1c[nH]c2cc(C=O)ccc12", "product": "CN(C)c1c[n-]c2cc(C=O)ccc12", "deprotonation_enthalpy_kj_per_mol": 1418.7}
{"substituent": "methoxy", "molecule": "COc1c[nH]c2cc(C=O)ccc12", "product": "COc1c[n-]c2cc(C=O)ccc12", "deprotonation_enthalpy_kj_per_mol": 1418.7}

### Proton affinity

{"substituent": "H", "molecule": "COC(=S)CC(F)F", "product": "COC(=[SH+])CC(F)F", "proton_affinity_kj_per_mol": 821.5}
{"substituent": "4-cyanophenyl", "molecule": "N#Cc1ccc(COC(=S)CC(F)F)cc1", "product": "N#Cc1ccc(COC(=[SH+])CC(F)F)cc1", "proton_affinity_kj_per_mol": 825.7}
{"substituent": "methyl", "molecule": "CCOC(=S)CC(F)F", "product": "CCOC(=[SH+])CC(F)F", "proton_affinity_kj_per_mol": 842.9}
{"substituent": "2-oxopropyl", "molecule": "CC(=O)CCOC(=S)CC(F)F", "product": "CC(=O)CCOC(=[SH+])CC(F)F", "proton_affinity_kj_per_mol": 858.6}
{"substituent": "4-methylphenyl", "molecule": "Cc1ccc(COC(=S)CC(F)F)cc1", "product": "Cc1ccc(COC(=[SH+])CC(F)F)cc1", "proton_affinity_kj_per_mol": 860.0}
{"substituent": "4-aminophenyl", "molecule": "Nc1ccc(COC(=S)CC(F)F)cc1", "product": "Nc1ccc(COC(=[SH+])CC(F)F)cc1", "proton_affinity_kj_per_mol": 868.7}